Conformers (calculated, isolated molecules, atoms numbered as in the SMILES, hydrogens last, ±0.4 kJ/mol)

**C#Cc1nc(NC(C)=O)c(C(F)(F)F)[nH]1**

| conformer | shape | relative energy (kJ/mol) |
| --- | --- | --- |
| 1 | N4-C5-N6-C7 137°; C5-N6-C7-C8 -171°; C5-C10-C11-F12 -145° | 0.0 |
| 2 | N4-C5-N6-C7 0°; C5-N6-C7-C8 0°; C5-C10-C11-F12 0° | 4.5 |
| 3 | N4-C5-N6-C7 -116°; C5-N6-C7-C8 -10°; C5-C10-C11-F12 -103° | 10.0 |
| 4 | N4-C5-N6-C7 3°; C5-N6-C7-C8 178°; C5-C10-C11-F12 0° | 21.6 |

**C#CCC[C@H](C)S(C)(=O)=O**

| conformer | shape | relative energy (kJ/mol) |
| --- | --- | --- |
| 1 | C2-C3-C4-C5 -59°; C3-C4-C5-C6 -66°; C4-C5-S7-C8 -67° | 0.0 |
| 2 | C2-C3-C4-C5 -55°; C3-C4-C5-C6 -61°; C4-C5-S7-C8 -172° | 0.0 |
| 3 | C2-C3-C4-C5 60°; C3-C4-C5-C6 -155°; C4-C5-S7-C8 -170° | 0.1 |
| 4 | C2-C3-C4-C5 -56°; C3-C4-C5-C6 -62°; C4-C5-S7-C8 66° | 1.8 |
| 5 | C2-C3-C4-C5 55°; C3-C4-C5-C6 -176°; C4-C5-S7-C8 -90° | 1.9 |

**CO/C=C/C=C/C=C\Oc1ccccc1**

| conformer | shape | relative energy (kJ/mol) |
| --- | --- | --- |
| 1 | C1-O2-C3-C4 0°; C3-C4-C5-C6 -179°; C5-C6-C7-C8 -178°; C7-C8-O9-C10 -151°; C8-O9-C10-C11 -155° | 0.0 |
| 2 | C1-O2-C3-C4 173°; C3-C4-C5-C6 180°; C5-C6-C7-C8 -179°; C7-C8-O9-C10 -152°; C8-O9-C10-C11 -153° | 8.4 |
| 3 | C1-O2-C3-C4 0°; C3-C4-C5-C6 -180°; C5-C6-C7-C8 2°; C7-C8-O9-C10 159°; C8-O9-C10-C11 152° | 9.2 |